# Calculated reaction energies (gas phase, 298.15 K, from a machine-learned potential, ±0.7 kcal/mol)

| reaction | type | reaction enthalpy (kcal/mol) |
| --- | --- | --- |
| N#CCOC(=O)OCBr + methane (C) → hydrogen cyanide (C#N) + CCOC(=O)OCBr | exchange of groups with methane | 0.9 |
| N#CCOC(=O)OCBr + water (O) → N#CCOC(=O)O + OCBr | hydrolysis of the C(=O)-O bond | 0.2 |
| N#CCOC(=O)OCBr + water (O) → N#CCO + O=C(O)OCBr | hydrolysis of the C(=O)-O bond | 1.3 |
| N#CCOC(=O)OCBr + ammonia (N) → N#CCOC(=O)OCN + hydrogen bromide (Br) | exchange of bromine for amino | -4.0 |
| FC(F)(F)C(F)(F)c1nnsn1 + methane (C) → CC(F)(F)F + FC(F)c1nnsn1 | exchange of groups with methane | -7.0 |
| CN(C)COC(=O)CC(F)(F)F + methane (C) → CCC(=O)OCN(C)C + fluoroform (FC(F)F) | exchange of groups with methane | 5.3 |
| CN(C)COC(=O)CC(F)(F)F + chlorine (ClCl) → CN(C)C(Cl)OC(=O)CC(F)(F)F + hydrogen chloride (Cl) | chlorination of a saturated carbon | -31.1 |
| CN(C)COC(=O)CC(F)(F)F + methane (C) → CCC(F)(F)F + CN(C)COC=O | exchange of groups with methane | 4.4 |
| CN(C)COC(=O)CC(F)(F)F + water (O) → CN(C)CO + O=C(O)CC(F)(F)F | hydrolysis of the C(=O)-O bond | 4.8 |
| CC(=O)C(O)c1ccc(Cl)cc1 + chlorine (ClCl) → CC(=O)C(O)c1ccc(Cl)c(Cl)c1 + hydrogen chloride (Cl) | chlorination of the aromatic ring | -27.1 |
| CC(=O)C(O)c1ccc(Cl)cc1 + chlorine (ClCl) → CC(=O)C(O)c1ccc(Cl)cc1Cl + hydrogen chloride (Cl) | chlorination of the aromatic ring | -28.7 |
| CC(=O)C(O)c1ccc(Cl)cc1 + chlorine (ClCl) → O=C(CCl)C(O)c1ccc(Cl)cc1 + hydrogen chloride (Cl) | chlorination of a saturated carbon | -23.9 |
| CC(=O)C(O)c1ccc(Cl)cc1 + nitric acid (O[N+](=O)[O-]) → CC(=O)C(O)c1ccc(Cl)cc1[N+](=O)[O-] + water (O) | nitration of the aromatic ring with nitric acid | -26.1 |
| CC(C)(C)c1cccc(C(=O)CN)c1 + chlorine (ClCl) → CC(C)(C)c1cccc(C(=O)C(N)Cl)c1 + hydrogen chloride (Cl) | chlorination of a saturated carbon | -32.8 |
| CC(C)(C)c1cccc(C(=O)CN)c1 + methane (C) → CC(=O)c1cccc(C(C)(C)C)c1 + methylamine (CN) | exchange of groups with methane | 4.6 |
| CC(C)(C)c1cccc(C(=O)CN)c1 + chlorine (ClCl) → CC(C)(C)c1cc(Cl)cc(C(=O)CN)c1 + hydrogen chloride (Cl) | chlorination of the aromatic ring | -29.3 |
| CC(C)(C)c1cccc(C(=O)CN)c1 + hydroxylamine (NO) → CC(C)(C)c1cccc(C(CN)=NO)c1 + water (O) | oxime formation | -8.4 |
| COc1cnsn1 + nitric acid (O[N+](=O)[O-]) → COc1nsnc1[N+](=O)[O-] + water (O) | nitration of the aromatic ring with nitric acid | -20.4 |
| COc1cnsn1 + chlorine (ClCl) → ClCOc1cnsn1 + hydrogen chloride (Cl) | chlorination of a saturated carbon | -28.3 |
| COc1cnsn1 + chlorine (ClCl) → COc1nsnc1Cl + hydrogen chloride (Cl) | chlorination of the aromatic ring | -27.0 |